Bonds broken and formed (computed, isolated molecules, 298.15 K, bond dissociation enthalpies in kJ/mol, ±2 kJ/mol)

COC(=O)CCCC#N + hydrogen sulfide (S) → COC(=O)S + CCCC#N; broken C-C in COC(=O)CCCC#N 397, S-H in hydrogen sulfide (S) 380; formed C-S in COC(=O)S 332, C-H in CCCC#N 427; ΔH 777 - 759 = 18 kJ/mol

NC(C=O)C(=O)NCC(=O)O + hydrogen peroxide (OO) → NC(C=O)C(=O)O + O=C(O)CNO; broken C-N in NC(C=O)C(=O)NCC(=O)O 425, O-O in hydrogen peroxide (OO) 210; formed C-O in NC(C=O)C(=O)O 466, N-O in O=C(O)CNO 262; ΔH 635 - 728 = -93 kJ/mol

C=CCNC(=O)CS + bromine (BrBr) → O=C(Br)CS + C=CCNBr; broken C-N in C=CCNC(=O)CS 411, Br-Br in bromine (BrBr) 192; formed C-Br in O=C(Br)CS 286, N-Br in C=CCNBr 210; ΔH 603 - 496 = 107 kJ/mol